Enthalpies of homolysis of COC(=O)c1cccc(NCO)c1 (calculated, isolated molecules, 298.15 K, machine-learned potential, ±2 kJ/mol)

| bond | radicals formed | enthalpy of homolysis (kJ/mol) |
| --- | --- | --- |
| C-N | COC(=O)c1cccc([NH])c1 + [CH2]O | 316.1 |
| C-O | [CH3] + [O]C(=O)c1cccc(NCO)c1 | 365.4 |
| C-O | [CH2]Nc1cccc(C(=O)OC)c1 + [OH] | 375.7 |
| N-H | COC(=O)c1cccc([N]CO)c1 + [H] | 378.9 |
| C-H | COC(=O)c1cccc(N[CH]O)c1 + [H] | 393.7 |
| C-H | [CH2]OC(=O)c1cccc(NCO)c1 + [H] | 414.6 |
| C-O | C[O] + O=[C]c1cccc(NCO)c1 | 420.4 |
| C-N | COC(=O)c1c[c]ccc1 + [NH]CO | 424.7 |
| O-H | COC(=O)c1cccc(NC[O])c1 + [H] | 445.8 |
| C-C | CO[C]=O + OCNc1c[c]ccc1 | 451.0 |
| C-H | COC(=O)c1cc[c]c(NCO)c1 + [H] | 469.1 |
| C-H | COC(=O)c1c[c]cc(NCO)c1 + [H] | 471.5 |
| C-H | COC(=O)c1[c]c(NCO)ccc1 + [H] | 471.7 |
| C-H | COC(=O)c1[c]ccc(NCO)c1 + [H] | 479.4 |